Reaction energies, calculated (gas phase, 298.15 K, ±0.6 kcal/mol):

reaction                                                                                                   ΔH (kcal/mol)
CN(C)CC(=O)CCN + methane, C → CCC(=O)CN(C)C + methylamine, CN                                              4.9
CN(C)CC(=O)CCN + hydrogen cyanide, C#N → CN(C)CC(O)(C#N)CCN                                                -14.5
CN(C)CC(=O)CCN + methanol, CO → COC(O)(CCN)CN(C)C                                                          -9.0
CN(C)CC(=O)CCN + chlorine, ClCl → CN(C)CC(=O)CC(N)Cl + hydrogen chloride, Cl                               -35.6
COCOC[SiH3] + chlorine, ClCl → COCOC([SiH3])Cl + hydrogen chloride, Cl                                     -32.1
COCOC[SiH3] + chlorine, ClCl → [SiH3]COCOCCl + hydrogen chloride, Cl                                       -31.6
CCCCCCCCO + methane, C → hexane, CCCCCC + 1-propanol, CCCO                                                 2.0
CCCCCCCCO + methane, C → CCCCCCC + ethanol, CCO                                                            1.8
CCCCCCCCO → CCCCCCCC=O + hydrogen, [H][H]                                                                  15.4
CCCCCCCCO + chlorine, ClCl → CCCCCC(Cl)CCO + hydrogen chloride, Cl                                         -32.5
N#CCC=CF + hydrogen chloride, Cl → N#CCC(Cl)CF                                                             -14.5
N#CCC=CF + bromine, BrBr → N#CCC(Br)C(F)Br                                                                 -25.4
N#CCC=CF + water, O → N#CCC(O)CF                                                                           -12.0
N#CCC=CF + 1,3-butadiene, C=CC=C → N#CCC1CC=CCC1F                                                          -45.2
O=[N+]([O-])c1ccc(Cl)cc1 + nitric acid, O[N+](=O)[O-] → O=[N+]([O-])c1ccc(Cl)cc1[N+](=O)[O-] + water, O    -17.5
O=[N+]([O-])c1ccc(Cl)cc1 + 3 hydrogen, [H][H] → Nc1ccc(Cl)cc1 + 2 water, O                                 -109.9
O=[N+]([O-])c1ccc(Cl)cc1 + chlorine, ClCl → O=[N+]([O-])c1ccc(Cl)c(Cl)c1 + hydrogen chloride, Cl           -26.0
O=[N+]([O-])c1ccc(Cl)cc1 + nitric acid, O[N+](=O)[O-] → O=[N+]([O-])c1ccc(Cl)c([N+](=O)[O-])c1 + water, O  -20.4
COC(=O)C1CC(CO)CO1 → C=C1COC(C(=O)OC)C1 + water, O                                                         8.8
COC(=O)C1CC(CO)CO1 + methane, C → methanol, CO + COC(=O)C1CC(C)CO1                                         5.9
COC(=O)C1CC(CO)CO1 + methane, C → CC1CC(CO)CO1 + methyl formate, COC=O                                     4.9
COC(=O)C1CC(CO)CO1 + chlorine, ClCl → COC(=O)C1CC(C(O)Cl)CO1 + hydrogen chloride, Cl                       -35.5